# Conformers, calculated (isolated molecules, atoms numbered as in the SMILES, hydrogens last, ±0.1 kcal/mol)

## COC(=O)C(F)(F)c1c(O/C=N/O)coc1CO

conformer	shape	ΔE (kcal/mol)
1	C1-O2-C3-O4 1°; O2-C3-C5-F6 10°; C3-C5-C8-C9 -96°; C8-C9-O10-C11 67°; C9-O10-C11-N12 2°; hydrogen bond O18-H···O4 2.02 Å	0.00
2	C1-O2-C3-O4 -1°; O2-C3-C5-F6 41°; C3-C5-C8-C9 88°; C8-C9-O10-C11 -180°; C9-O10-C11-N12 0°	2.55
3	C1-O2-C3-O4 0°; O2-C3-C5-F6 -47°; C3-C5-C8-C9 77°; C8-C9-O10-C11 -179°; C9-O10-C11-N12 -1°	2.69
4	C1-O2-C3-O4 -3°; O2-C3-C5-F6 41°; C3-C5-C8-C9 -96°; C8-C9-O10-C11 180°; C9-O10-C11-N12 1°	3.29
5	C1-O2-C3-O4 1°; O2-C3-C5-F6 -145°; C3-C5-C8-C9 -131°; C8-C9-O10-C11 -72°; C9-O10-C11-N12 -4°; hydrogen bond O18-H···O4 2.04 Å	4.05

## CC[C@@H](C/C=N/O)[Si](C)(C)c1c(Cl)noc1C(F)F

conformer	shape	ΔE (kcal/mol)
1	C1-C2-C3-C4 61°; C2-C3-C4-C5 64°; C3-C4-C5-N6 109°; C5-N6-O7-H29 177°; C2-C3-Si8-C9 -41°	0.00
2	C1-C2-C3-C4 175°; C2-C3-C4-C5 -60°; C3-C4-C5-N6 120°; C5-N6-O7-H29 -180°; C2-C3-Si8-C9 -164°	0.29
3	C1-C2-C3-C4 175°; C2-C3-C4-C5 -61°; C3-C4-C5-N6 119°; C5-N6-O7-H29 180°; C2-C3-Si8-C9 -41°	0.75
4	C1-C2-C3-C4 -60°; C2-C3-C4-C5 -56°; C3-C4-C5-N6 119°; C5-N6-O7-H29 -179°; C2-C3-Si8-C9 -78°	0.76
5	C1-C2-C3-C4 176°; C2-C3-C4-C5 -153°; C3-C4-C5-N6 9°; C5-N6-O7-H29 180°; C2-C3-Si8-C9 -165°	1.12

## CC[C@@H](C/C=N\O)[Si](C)(C)c1c(Cl)noc1C(F)F

conformer	shape	ΔE (kcal/mol)
1	C1-C2-C3-C4 147°; C2-C3-C4-C5 -180°; C3-C4-C5-N6 72°; C5-N6-O7-H29 180°; C2-C3-Si8-C9 43°	0.00
2	C1-C2-C3-C4 75°; C2-C3-C4-C5 -162°; C3-C4-C5-N6 75°; C5-N6-O7-H29 179°; C2-C3-Si8-C9 -51°	0.00
3	C1-C2-C3-C4 -69°; C2-C3-C4-C5 -65°; C3-C4-C5-N6 106°; C5-N6-O7-H29 179°; C2-C3-Si8-C9 -88°	0.03
4	C1-C2-C3-C4 59°; C2-C3-C4-C5 -85°; C3-C4-C5-N6 130°; C5-N6-O7-H29 -179°; C2-C3-Si8-C9 -66°	0.83
5	C1-C2-C3-C4 61°; C2-C3-C4-C5 -179°; C3-C4-C5-N6 80°; C5-N6-O7-H29 -178°; C2-C3-Si8-C9 38°	0.87